Calculated conformers (isolated molecules, atoms numbered as in the SMILES, hydrogens last, from a machine-learned potential, ±0.1 kcal/mol)

**CNC(=O)Cc1ccc(C)cc1**

conformer: shape, energy above the lowest (kcal/mol)
- 1: C1-N2-C3-O4 -1°; N2-C3-C5-C6 -3°; C3-C5-C6-C7 93°, 0.00
- 2: C1-N2-C3-O4 -8°; N2-C3-C5-C6 -86°; C3-C5-C6-C7 120°, 1.23
- 3: C1-N2-C3-O4 -8°; N2-C3-C5-C6 -80°; C3-C5-C6-C7 -63°, 1.24
- 4: C1-N2-C3-O4 7°; N2-C3-C5-C6 91°; C3-C5-C6-C7 -122°, 1.26
- 5: C1-N2-C3-O4 7°; N2-C3-C5-C6 83°; C3-C5-C6-C7 57°, 1.27

**CC(=O)NCO/C=C/c1ccco1**

- 1: C1-C2-N4-C5 -175°; C2-N4-C5-O6 118°; N4-C5-O6-C7 -76°; C5-O6-C7-C8 -2°; C7-C8-C9-C10 180°, 0.00
- 2: C1-C2-N4-C5 -178°; C2-N4-C5-O6 118°; N4-C5-O6-C7 -75°; C5-O6-C7-C8 -2°; C7-C8-C9-C10 -178°, 0.15
- 3: C1-C2-N4-C5 174°; C2-N4-C5-O6 -98°; N4-C5-O6-C7 71°; C5-O6-C7-C8 -169°; C7-C8-C9-C10 -180°, 0.84
- 4: C1-C2-N4-C5 -178°; C2-N4-C5-O6 99°; N4-C5-O6-C7 -71°; C5-O6-C7-C8 168°; C7-C8-C9-C10 180°, 0.89
- 5: C1-C2-N4-C5 14°; C2-N4-C5-O6 74°; N4-C5-O6-C7 -179°; C5-O6-C7-C8 -1°; C7-C8-C9-C10 179°, 2.66

**CC(=O)N[C@H]1CC[C@H](c2ccc(C#N)cc2)C1**

- 1: C1-C2-N4-C5 178°; C2-N4-C5-C6 -65°; C7-C8-C9-C10 -59°, 0.00
- 2: C1-C2-N4-C5 179°; C2-N4-C5-C6 -66°; C7-C8-C9-C10 172°, 0.48
- 3: C1-C2-N4-C5 178°; C2-N4-C5-C6 75°; C7-C8-C9-C10 128°, 0.95
- 4: C1-C2-N4-C5 -177°; C2-N4-C5-C6 169°; C7-C8-C9-C10 -174°, 1.18
- 5: C1-C2-N4-C5 -177°; C2-N4-C5-C6 169°; C7-C8-C9-C10 18°, 1.35

**CC(=O)N[C@H]1CC[C@@H](c2ccc(C#N)cc2)C1**

- 1: C1-C2-N4-C5 179°; C2-N4-C5-C6 -58°; C7-C8-C9-C10 -121°, 0.00
- 2: C1-C2-N4-C5 178°; C2-N4-C5-C6 -60°; C7-C8-C9-C10 -101°, 0.63
- 3: C1-C2-N4-C5 180°; C2-N4-C5-C6 164°; C7-C8-C9-C10 56°, 1.01
- 4: C1-C2-N4-C5 -179°; C2-N4-C5-C6 82°; C7-C8-C9-C10 51°, 1.22